Vibrations, computed (isolated molecules, harmonic)

**C[C@@H](CNO)[C@H]1CC[C@@H](P(C)C)O1, C9H20NO2P**

Harmonic vibrations (cm^-1): 34, 39, 64, 78, 143, 157, 166, 176, 199, 211, 220, 233, 267, 276, 301, 334, 341, 356, 386, 447, 465, 573, 592, 643, 699, 723, 730, 830, 840, 847, 874, 888, 904, 916, 924, 960, 974, 982, 983, 1049, 1065, 1083, 1085, 1106, 1138, 1151, 1192, 1216, 1227, 1275, 1293, 1310, 1311, 1316, 1321, 1327, 1335, 1342, 1370, 1373, 1399, 1415, 1425, 1463, 1472, 1474, 1478, 1483, 1495, 1508, 1510, 1514, 1541, 2952, 3014, 3024, 3028, 3030, 3033, 3052, 3057, 3061, 3083, 3104, 3106, 3118, 3120, 3123, 3123, 3125, 3127, 3502, 3839
Zero-point energy: 762.4 kJ/mol
Entropy at 298.15 K (vibrations below 60 cm^-1 counted as 60): 521.4 J/(mol K)
Rotational constants (GHz): 0.922, 0.544, 0.408

**C[C@@H](CNO)[C@H]1CC[C@H](P(C)C)O1, C9H20NO2P**

Harmonic vibrations (cm^-1): 42, 55, 80, 117, 130, 167, 179, 202, 208, 216, 237, 256, 265, 277, 301, 336, 378, 391, 436, 486, 559, 576, 601, 630, 691, 729, 755, 833, 842, 860, 876, 896, 899, 915, 946, 956, 971, 975, 986, 1018, 1038, 1075, 1091, 1115, 1133, 1152, 1192, 1207, 1221, 1268, 1286, 1308, 1313, 1316, 1325, 1333, 1344, 1350, 1358, 1369, 1413, 1426, 1439, 1465, 1476, 1481, 1482, 1488, 1491, 1506, 1509, 1514, 1532, 2980, 2992, 3023, 3024, 3031, 3032, 3042, 3046, 3052, 3059, 3104, 3118, 3118, 3119, 3122, 3124, 3124, 3125, 3513, 3703
Zero-point energy: 764.1 kJ/mol
Entropy at 298.15 K (vibrations below 60 cm^-1 counted as 60): 509.4 J/(mol K)
Rotational constants (GHz): 0.979, 0.522, 0.397

**C=C[C@@H]1O[C@@H]1c1ccc([N+](=O)[O-])cc1, C10H9NO3**

Harmonic vibrations (cm^-1): 34, 49, 62, 100, 138, 156, 255, 268, 311, 327, 381, 419, 468, 486, 530, 562, 635, 653, 695, 723, 764, 789, 854, 856, 865, 884, 903, 950, 977, 988, 1005, 1014, 1034, 1067, 1119, 1129, 1134, 1193, 1210, 1223, 1278, 1316, 1324, 1345, 1368, 1386, 1415, 1452, 1489, 1537, 1585, 1652, 1655, 1693, 3121, 3136, 3150, 3186, 3186, 3210, 3234, 3236, 3246
Zero-point energy: 457.0 kJ/mol
Entropy at 298.15 K (vibrations below 60 cm^-1 counted as 60): 459.9 J/(mol K)
Rotational constants (GHz): 1.672, 0.324, 0.318

**C=C[C@@H]1O[C@H]1c1ccc([N+](=O)[O-])cc1, C10H9NO3**

Harmonic vibrations (cm^-1): 42, 52, 62, 71, 130, 164, 229, 249, 290, 342, 369, 418, 480, 513, 532, 618, 631, 640, 696, 704, 764, 819, 851, 857, 872, 886, 931, 957, 981, 989, 1003, 1013, 1034, 1072, 1118, 1123, 1133, 1135, 1193, 1226, 1267, 1315, 1321, 1342, 1369, 1386, 1430, 1448, 1481, 1537, 1586, 1653, 1656, 1689, 3121, 3136, 3158, 3174, 3187, 3204, 3235, 3236, 3256
Zero-point energy: 456.8 kJ/mol
Entropy at 298.15 K (vibrations below 60 cm^-1 counted as 60): 463.1 J/(mol K)
Rotational constants (GHz): 2.784, 0.276, 0.260